## Tautomeric equilibria (calculated, isolated molecules, 298.15 K, machine-learned potential, ±1.5 kJ/mol)

tautomer A	tautomer B	ΔH (A to B) (kJ/mol)	ΔG (A to B) (kJ/mol)
O=C(O)C(Cl)CO	OCC(Cl)=C(O)O	95	93
CCc1cc(O)no1	CCc1cc(=O)[nH]o1	15	15
CC(=O)NC(C)CCl	CC(O)=NC(C)CCl	54	55
CC(=O)NC(C)CCl	C=C(O)NC(C)CCl	107	110
N#CCC(N)C[N+](=O)[O-]	N#CCC(N)C=[N+]([O-])O	48	48